Electron affinities of radicals (calculated, gas phase, 298.15 K, ±0.6 kcal/mol)

radical	anion	electron affinity (kcal/mol)
COC([CH]C(N)=O)=NCc1ccc(C)cc1	COC([CH-]C(N)=O)=NCc1ccc(C)cc1	53.5
COC(CC([NH])=O)=NCc1ccc(C)cc1	COC(CC([NH-])=O)=NCc1ccc(C)cc1	73.3